## Bond dissociation enthalpies, calculated (isolated molecules, 298.15 K, machine-learned potential, ±0.02 eV)

### NC(=O)CC#CCS

| bond | radicals formed | bond dissociation enthalpy (eV) |
| --- | --- | --- |
| C-N | amino radical ([NH2]) + O=[C]CC#CCS | 4.419 |
| C-C | N[C]=O + [CH2]C#CCS | 3.337 |
| C-C | [CH2]C(N)=O + [C]#CCS | 5.329 |
| C-C | [C]#CCC(N)=O + [CH2]S | 5.101 |
| C-S | [CH2]C#CCC(N)=O + sulfanyl radical ([SH]) | 2.703 |
| N-H | [NH]C(=O)CC#CCS + hydrogen atom ([H]) | 4.995 |
| C-H | NC(=O)[CH]C#CCS + hydrogen atom ([H]) | 3.741 |
| C-H | NC(=O)CC#C[CH]S + hydrogen atom ([H]) | 3.647 |
| S-H | NC(=O)CC#CC[S] + hydrogen atom ([H]) | 3.799 |

### CC(C=O)C[N+](=O)[O-]

| bond | radicals formed | bond dissociation enthalpy (eV) |
| --- | --- | --- |
| C-C | methyl radical ([CH3]) + O=C[CH]C[N+](=O)[O-] | 3.598 |
| C-C | C[CH]C[N+](=O)[O-] + formyl radical ([CH]=O) | 3.528 |
| C-C | C[CH]C=O + [CH2][N+](=O)[O-] | 3.439 |
| C-H | [CH2]C(C=O)C[N+](=O)[O-] + hydrogen atom ([H]) | 4.431 |
| C-H | C[C](C=O)C[N+](=O)[O-] + hydrogen atom ([H]) | 3.843 |
| C-H | CC([C]=O)C[N+](=O)[O-] + hydrogen atom ([H]) | 3.916 |
| C-H | CC([CH][N+](=O)[O-])C=O + hydrogen atom ([H]) | 4.241 |
| C-N | [CH2]C(C)C=O + O=[N+][O-] | 2.669 |

### C#CC(Cl)CO

| bond | radicals formed | bond dissociation enthalpy (eV) |
| --- | --- | --- |
| C-C | [C]#C + OC[CH]Cl | 5.255 |
| C-Cl | C#C[CH]CO + chlorine atom ([Cl]) | 3.143 |
| C-C | C#C[CH]Cl + [CH2]O | 3.300 |
| C-O | C#CC([CH2])Cl + hydroxyl radical ([OH]) | 4.158 |
| C-H | [C]#CC(Cl)CO + hydrogen atom ([H]) | 5.804 |
| C-H | C#C[C](Cl)CO + hydrogen atom ([H]) | 3.830 |
| C-H | C#CC(Cl)[CH]O + hydrogen atom ([H]) | 4.084 |
| O-H | C#CC(Cl)C[O] + hydrogen atom ([H]) | 4.665 |

### O=CC(O)C(O)C1CC1

| bond | radicals formed | bond dissociation enthalpy (eV) |
| --- | --- | --- |
| C-C | formyl radical ([CH]=O) + O[CH]C(O)C1CC1 | 3.498 |
| C-O | O=C[CH]C(O)C1CC1 + hydroxyl radical ([OH]) | 3.869 |
| C-C | O=C[CH]O + O[CH]C1CC1 | 2.942 |
| C-O | O=CC(O)[CH]C1CC1 + hydroxyl radical ([OH]) | 4.118 |
| C-C | O=CC(O)[CH]O + [CH]1CC1 | 4.138 |
| C-H | O=[C]C(O)C(O)C1CC1 + hydrogen atom ([H]) | 3.997 |
| C-H | O=C[C](O)C(O)C1CC1 + hydrogen atom ([H]) | 3.522 |
| O-H | [O]C(C=O)C(O)C1CC1 + hydrogen atom ([H]) | 4.717 |
| C-H | O=CC(O)[C](O)C1CC1 + hydrogen atom ([H]) | 3.975 |
| O-H | [O]C(C(O)C=O)C1CC1 + hydrogen atom ([H]) | 4.623 |
| C-H | O=CC(O)C(O)[C]1CC1 + hydrogen atom ([H]) | 4.673 |
| C-H | O=CC(O)C(O)C1[CH]C1 + hydrogen atom ([H]) | 4.736 |